Conformers (computed, isolated molecules, atoms numbered as in the SMILES, hydrogens last, ±0.004 eV)

CC(=O)N[C@@H]1C[C@H](F)CO1:

conformer: shape, ΔE (eV)
1: C1-C2-N4-C5 177°; C2-N4-C5-C6 -78°, 0.000
2: C1-C2-N4-C5 15°; C2-N4-C5-C6 -173°, 0.015
3: C1-C2-N4-C5 171°; C2-N4-C5-C6 60°, 0.110
4: C1-C2-N4-C5 -173°; C2-N4-C5-C6 -85°, 0.135

N#Cc1[nH]nnc1C[C@@H](O)[N+](=O)[O-]:

1: N6-C7-C8-C9 53°; C7-C8-C9-O10 -62°; C8-C9-O10-H18 45°; C8-C9-N11-O12 75°; hydrogen bond O10-H···N6 2.05 Å, 0.000
2: N6-C7-C8-C9 72°; C7-C8-C9-O10 62°; C8-C9-O10-H18 155°; C8-C9-N11-O12 -139°, 0.095
3: N6-C7-C8-C9 -69°; C7-C8-C9-O10 175°; C8-C9-O10-H18 78°; C8-C9-N11-O12 -91°, 0.095
4: N6-C7-C8-C9 -52°; C7-C8-C9-O10 163°; C8-C9-O10-H18 165°; C8-C9-N11-O12 -151°, 0.102
5: N6-C7-C8-C9 -87°; C7-C8-C9-O10 -56°; C8-C9-O10-H18 118°; C8-C9-N11-O12 63°; hydrogen bond O10-H···O13 1.93 Å, 0.105

C#C[C@@H](Cc1ccc(N)cc1)OC(C)=O:

1: C2-C3-C4-C5 179°; C3-C4-C5-C6 -96°; C7-C8-N9-H22 156°; C2-C3-O12-C13 131°; C3-O12-C13-C14 174°, 0.000
2: C2-C3-C4-C5 -68°; C3-C4-C5-C6 97°; C7-C8-N9-H22 27°; C2-C3-O12-C13 154°; C3-O12-C13-C14 178°, 0.002
3: C2-C3-C4-C5 -175°; C3-C4-C5-C6 82°; C7-C8-N9-H22 -28°; C2-C3-O12-C13 88°; C3-O12-C13-C14 180°, 0.007
4: C2-C3-C4-C5 -175°; C3-C4-C5-C6 84°; C7-C8-N9-H22 26°; C2-C3-O12-C13 89°; C3-O12-C13-C14 179°, 0.008
5: C2-C3-C4-C5 68°; C3-C4-C5-C6 94°; C7-C8-N9-H22 157°; C2-C3-O12-C13 160°; C3-O12-C13-C14 179°, 0.026

C=CO[C@@H](N)/C=C/c1ccc([N+](=O)[O-])cc1:

1: C1-C2-O3-C4 3°; C2-O3-C4-N5 159°; O3-C4-N5-H21 59°; O3-C4-C6-C7 -146°; C6-C7-C8-C9 -18°, 0.000
2: C1-C2-O3-C4 167°; C2-O3-C4-N5 158°; O3-C4-N5-H21 -58°; O3-C4-C6-C7 -4°; C6-C7-C8-C9 18°, 0.025
3: C1-C2-O3-C4 -155°; C2-O3-C4-N5 75°; O3-C4-N5-H21 59°; O3-C4-C6-C7 5°; C6-C7-C8-C9 -9°, 0.036
4: C1-C2-O3-C4 2°; C2-O3-C4-N5 75°; O3-C4-N5-H21 63°; O3-C4-C6-C7 120°; C6-C7-C8-C9 -164°, 0.046
5: C1-C2-O3-C4 4°; C2-O3-C4-N5 159°; O3-C4-N5-H21 -56°; O3-C4-C6-C7 128°; C6-C7-C8-C9 -164°, 0.050

C=CO[C@@H](N)/C=C\c1ccc([N+](=O)[O-])cc1:

1: C1-C2-O3-C4 3°; C2-O3-C4-N5 161°; O3-C4-N5-H21 67°; O3-C4-C6-C7 141°; C6-C7-C8-C9 -143°, 0.000
2: C1-C2-O3-C4 165°; C2-O3-C4-N5 165°; O3-C4-N5-H21 68°; O3-C4-C6-C7 140°; C6-C7-C8-C9 -144°, 0.063
3: C1-C2-O3-C4 -157°; C2-O3-C4-N5 74°; O3-C4-N5-H21 64°; O3-C4-C6-C7 143°; C6-C7-C8-C9 35°, 0.074
4: C1-C2-O3-C4 6°; C2-O3-C4-N5 160°; O3-C4-N5-H21 65°; O3-C4-C6-C7 -13°; C6-C7-C8-C9 -49°, 0.138

C=C[C@@H](C=O)N/C=C/[C@@H]1CO1:

1: C1-C2-C3-C4 101°; C2-C3-C4-O5 127°; C2-C3-N6-C7 83°; C3-N6-C7-C8 -13°; C7-C8-C9-C10 -159°, 0.000
2: C1-C2-C3-C4 96°; C2-C3-C4-O5 129°; C2-C3-N6-C7 81°; C3-N6-C7-C8 -12°; C7-C8-C9-C10 -159°, 0.001
3: C1-C2-C3-C4 -118°; C2-C3-C4-O5 131°; C2-C3-N6-C7 85°; C3-N6-C7-C8 -17°; C7-C8-C9-C10 69°, 0.030
4: C1-C2-C3-C4 98°; C2-C3-C4-O5 127°; C2-C3-N6-C7 84°; C3-N6-C7-C8 -15°; C7-C8-C9-C10 -35°, 0.068
5: C1-C2-C3-C4 -132°; C2-C3-C4-O5 -80°; C2-C3-N6-C7 178°; C3-N6-C7-C8 -14°; C7-C8-C9-C10 68°, 0.120